Car of single atoms of N, N26, calculated:

Start (Å):
N (-5.31, 0.03, 0.09); N (-3.64, 0.07, -0.06); N (-2.19, 0.04, -0.02); N (-0.65, -0.01, 0.01); N (0.95, -0.09, 0.06); N (2.45, -0.04, -0.04); N (4.10, -0.09, 0.08); N (5.26, 0.37, 0.03); N (5.27, 1.93, -0.09); N (4.05, 2.17, 0.02); N (2.65, 2.26, 0.01); N (1.74, 3.67, 0.03); N (0.53, 4.19, -0.07); N (-0.93, 4.23, 0.03); N (-2.21, 3.89, -0.02); N (-2.94, 2.49, -0.03); N (-4.23, 2.10, 0.16); N (-5.29, 1.51, -0.05); N (-1.69, -1.63, -0.09); N (-4.65, -1.65, 0.07); N (-3.88, -2.91, -0.10); N (-2.44, -2.97, -0.04); N (4.67, -1.55, -0.06); N (1.79, -1.60, -0.08); N (2.38, -2.79, 0.02); N (4.01, -2.91, 0.08)

Relaxed: N6, 2 N3 and 7 N2
Energy released: 56.4 eV, ±2%

Relaxed positions (Å):
N (-3.88, 1.22, 0.37); N (-3.81, 0.29, -0.45); N (-3.79, -0.65, -1.09); N (-0.79, 0.39, -0.51); N (0.24, -0.17, -0.50); N (1.27, -0.73, -0.48); N (4.68, -1.48, 0.03); N (4.49, -0.40, 0.04); N (4.28, 2.99, 0.18); N (3.20, 2.51, 0.15); N (2.12, 2.04, 0.12); N (1.94, 5.44, 0.14); N (1.62, 6.48, -0.01); N (-1.52, 7.13, 1.17); N (-2.41, 7.62, 0.75); N (-3.49, 4.30, 1.15); N (-3.54, 3.37, 0.50); N (-3.58, 2.44, -0.33); N (-1.43, -2.86, -0.22); N (-5.33, -3.04, 0.48); N (-5.74, -3.93, 0.00); N (-2.03, -3.78, -0.14); N (6.55, -4.50, -0.32); N (1.76, -4.07, -0.54); N (2.81, -4.34, -0.41); N (6.17, -5.52, -0.17)

Heated to 2200 K, 1.5 ps at each temperature: 13 N2 (nitrogen)

---

Cube of single atoms of C and S, C17S:

Start (Å):
C (0.00, 0.05, 0.04); C (1.25, 0.03, -0.00); C (2.56, 0.01, -0.08); C (2.61, 1.13, 0.06); C (2.64, 2.43, -0.01); C (1.64, 2.68, -0.04); C (0.42, 2.62, 0.05); C (-0.00, 1.86, 0.11); C (-0.04, -0.18, 1.95); C (1.86, 0.04, 2.69); C (2.66, 0.32, 2.67); C (2.66, 1.75, 2.74); C (2.48, 2.63, 2.81); C (1.17, 2.79, 2.74); C (0.03, 2.60, 2.73); C (0.09, 1.30, 2.74); S (2.67, -0.01, 1.43); C (0.07, 2.71, 1.38)

Relaxed: C17S
Energy released: 2032 kcal/mol, ±2%

Relaxed positions (Å):
C -0.25 0.50 -0.52
C 0.83 0.04 -0.11
C 2.22 0.06 0.23
C 2.90 1.19 -0.10
C 2.27 2.25 -0.62
C 1.53 3.27 -0.81
C 0.22 2.96 -0.37
C -0.59 1.87 -0.24
C 0.90 0.06 2.94
C 2.24 -0.27 2.81
C 3.10 0.42 3.74
C 3.01 1.68 3.64
C 2.25 2.79 3.51
C 1.23 2.96 2.81
C 0.08 2.39 2.21
C 0.23 1.05 2.58
S 2.93 -1.08 1.42
C -0.35 2.65 0.89

---

Fish of single atoms of F and Li, Li7F7:

Start (Å):
Li (3.22, 0.78, 0.15); F (1.67, 1.41, 0.03); Li (0.30, 2.19, -0.07); F (-1.04, 1.58, -0.03); Li (-2.23, 0.31, -0.04); F (-3.41, -0.72, -0.08); Li (-4.64, -1.65, -0.00); F (-4.66, 0.06, -0.09); Li (-4.60, 1.74, 0.02); F (-3.53, 0.71, 0.00); Li (-1.04, -1.37, 0.02); F (0.24, -2.18, -0.08); Li (1.72, -1.48, 0.06); F (3.17, -0.78, 0.01)

Relaxed: Li7F7
Energy released: 659 kcal/mol, ±2%

Relaxed positions (Å):
Li 3.55 0.07 0.06
F 2.54 1.44 0.06
Li 0.86 1.55 0.04
F -0.76 0.99 -0.00
Li -2.55 1.18 0.00
F -2.87 -0.65 -0.07
Li -4.55 -0.98 -0.10
F -5.96 -0.06 -0.06
Li -5.50 1.58 0.01
F -3.94 2.20 0.05
Li -1.08 -0.83 -0.06
F 0.20 -1.98 -0.07
Li 1.85 -2.31 -0.03
F 3.39 -1.61 0.03

---

Snake of single atoms of O, O12:

Start (Å):
O 0.02 -0.01 0.01
O 0.71 1.14 0.02
O 1.81 1.79 0.16
O 2.75 0.95 -0.01
O 3.37 -0.13 0.07
O 4.27 -1.26 -0.05
O 5.41 -1.75 -0.01
O 6.24 -0.87 -0.02
O 6.91 0.38 0.07
O 7.62 1.33 -0.07
O 8.87 1.59 -0.13
O 9.72 0.51 0.01

Relaxed: 2 O3 and 3 O2 (oxygen)
Energy released: 2014 kJ/mol, ±2%

Relaxed positions (Å):
O (0.24, 0.26, 1.12); O (0.29, 1.37, 0.51); O (1.19, 2.19, 0.89); O (3.85, 0.83, -0.25); O (3.06, -0.08, -0.23); O (4.00, -3.05, -0.85); O (4.91, -2.76, -0.02); O (5.74, -1.86, -0.37); O (7.06, 0.92, 0.01); O (6.79, 2.07, -0.22); O (10.14, 2.48, -0.36); O (10.39, 1.31, -0.20)

Heated to 2200 K, 1.5 ps at each temperature: O3, 4 O2 (oxygen) and O

---

Stick-man of single atoms of C, H, N and O, C5H4N4O5:

Start (Å):
C 1.25 0.03 0.01
O -0.65 1.19 0.07
H -1.29 -0.14 -0.01
C -0.68 -1.02 0.06
N 0.65 -1.10 0.06
O 0.03 -2.68 0.02
H -0.05 -3.93 -0.00
C 0.01 -5.22 0.03
N -3.09 -0.14 -0.04
O -2.13 -0.96 -0.02
H 1.94 -2.05 -0.02
C 3.11 -1.79 -0.01
N -2.10 -8.69 0.05
O -1.50 -7.82 0.00
H -0.92 -6.62 -0.07
C 0.90 -6.72 0.04
N 1.66 -7.74 -0.03
O 2.18 -8.81 -0.03

Relaxed: C3HNO, C2H2NO, HNO2 and NO
Energy released: 747 kcal/mol, ±2%

---

Tree of single atoms of C, C12:

Start (Å):
C -0.02 0.05 -0.00
C 0.08 1.49 0.07
C 0.07 3.17 -0.04
C 0.00 4.62 0.05
C 0.03 6.22 -0.03
C 0.02 7.74 -0.05
C -3.39 3.25 -0.00
C -1.64 2.79 -0.00
C 1.58 2.75 0.01
C 3.34 3.28 0.04
C -2.22 6.12 0.02
C 2.21 6.05 -0.08

Relaxed: C12
Energy released: 639 kcal/mol, ±2%